Tautomeric equilibria (calculated, gas phase, 298.15 K, from a machine-learned potential, ±0.5 kcal/mol):

tautomer A: tautomer B; ΔH (A to B) (kcal/mol); ΔG (A to B) (kcal/mol); B at equilibrium (%)
- C=C(O)CCC(O)[Si](C)(C)C: CC(=O)CCC(O)[Si](C)(C)C; -12.8; -13.3; >99
- CC(O)=CCC(O)[Si](C)(C)C: CC(=O)CCC(O)[Si](C)(C)C; -8.8; -9.6; >99